Calculated isomers (gas phase, 298.15 K)

**C2H4N2O4 (±0.18 kcal/mol)**

{"isomer": "O=[N+]([O-])C/C(O)=N\\O", "relative_enthalpy_kcal_per_mol": 4.5}
{"isomer": "O=[N+]([O-])C/C(O)=N/O", "relative_enthalpy_kcal_per_mol": 0.0}

**C6H9N3O (±0.5 kcal/mol)**

{"isomer": "[N-]=[N+]=NC(=O)CCC1CC1", "relative_enthalpy_kcal_per_mol": 61.4}
{"isomer": "N#CN1CCN(C=O)CC1", "relative_enthalpy_kcal_per_mol": 24.2}
{"isomer": "CC(=O)NC/C=N/CC#N", "relative_enthalpy_kcal_per_mol": 21.4}
{"isomer": "CC(=O)NC/N=C/CC#N", "relative_enthalpy_kcal_per_mol": 18.9}
{"isomer": "C/N=C(/CC#N)CC(N)=O", "relative_enthalpy_kcal_per_mol": 14.4}
{"isomer": "N#C[C@H]1CCN(C(N)=O)C1", "relative_enthalpy_kcal_per_mol": 0.0}